## Calculated reaction energies (gas phase, 298.15 K, ±1.8 to 4 kJ/mol)

reaction: type | heat of reaction (kJ/mol)
CC(C)=CCO + C=CC=C -> CC1(C)CC=CCC1CO: Diels-Alder reaction with 1,3-butadiene | -158.4
CC(C)=CCO + [H][H] -> CC(C)CCO: hydrogenation of the C=C bond | -114.1
CC(F)=Cc1ccc(C(F)(F)F)cc1 + O[N+](=O)[O-] -> CC(F)=Cc1ccc(C(F)(F)F)cc1[N+](=O)[O-] + O: nitration of the aromatic ring with nitric acid | -104.9
CC(F)=Cc1ccc(C(F)(F)F)cc1 + [H][H] -> CC(F)Cc1ccc(C(F)(F)F)cc1: hydrogenation of the C=C bond | -109.5
CC(N)=CC(C)(C)C + ClCl -> CC(C)(C)C=C(N)CCl + Cl: chlorination of a saturated carbon | -120.4
CC(N)=CC(C)(C)C + BrBr -> CC(C)(C)C(Br)C(C)(N)Br: addition of bromine to the C=C bond | -100.5
CC(N)=Cc1ccccc1 + Br -> CC(N)(Br)Cc1ccccc1: addition of hydrogen bromide to the C=C bond | -64.9
CC(N)=Cc1ccccc1 + Br -> CC(N)C(Br)c1ccccc1: addition of hydrogen bromide to the C=C bond | -37.2
CC(O)=CC(C)C + ClCl -> CC(O)=CC(C)(C)Cl + Cl: chlorination of a saturated carbon | -135.4
CC(O)=CC(C)C + ClCl -> CC(C)C=C(O)CCl + Cl: chlorination of a saturated carbon | -114.5
CC(O)=CC1CC1 + [H][H] -> CCCC=C(C)O: opening of the three-membered ring with hydrogen | -145.5
CC(O)=CC1CC1 + O -> CC(O)(O)CC1CC1: addition of water to the C=C bond | -62.8
CC(O)=CC=O + NO -> CC(O)=CC=NO + O: oxime formation | -38.5
CC(O)=CC=O + CO -> COC(O)C=C(C)O: addition of methanol to the carbonyl group | -6.9
CC(O)=CCCO + Cl -> CC(O)C(Cl)CCO: addition of hydrogen chloride to the C=C bond | -32.4
CC(O)=CCCO + C -> CC=C(C)O + CCO: exchange of groups with methane | 23.8
CC(O)=CCN + ClCl -> NCC=C(O)CCl + Cl: chlorination of a saturated carbon | -109.5
CC(O)=CCN + O -> CC(O)(O)CCN: addition of water to the C=C bond | -62.8
CC(O)=CP(C)C + Br -> CC(O)C(Br)P(C)C: addition of hydrogen bromide to the C=C bond | -34.3
CC(O)=CP(C)C + C -> CC + CP(C)C=CO: exchange of groups with methane | 36.9
CC(O)=CS + Br -> CC(O)C(S)Br: addition of hydrogen bromide to the C=C bond | -29.4
CC(O)=CS + Cl -> CC(O)(Cl)CS: addition of hydrogen chloride to the C=C bond | -56.1
CC(S)=Cc1ccc(F)cc1 + C -> CC + Fc1ccc(C=CS)cc1: exchange of groups with methane | 24.2
CC(S)=Cc1ccc(F)cc1 + BrBr -> CC(S)(Br)C(Br)c1ccc(F)cc1: addition of bromine to the C=C bond | -90.4